Bond dissociation enthalpies of NCC1CCC(Br)CC1 (calculated, gas phase, 298.15 K, some bonds left out, from a machine-learned potential, ±0.5 kcal/mol)

bond: radicals formed | bond dissociation enthalpy (kcal/mol)
- N-H: [NH]CC1CCC(Br)CC1 + hydrogen atom ([H]) | 99.3
- C-H: NCC1[CH]CC(Br)CC1 + hydrogen atom ([H]) | 99.2
- C-H: NC[C]1CCC(Br)CC1 + hydrogen atom ([H]) | 97.7
- C-H: NCC1CC[C](Br)CC1 + hydrogen atom ([H]) | 97.6
- C-H: N[CH]C1CCC(Br)CC1 + hydrogen atom ([H]) | 92.2
- C-N: amino radical ([NH2]) + [CH2]C1CCC(Br)CC1 | 85.7
- C-C: [CH2]N + BrC1CC[CH]CC1 | 81.8
- C-Br: NCC1CC[CH]CC1 + bromine atom ([Br]) | 72.6